## Computed enthalpies of isomers (gas phase, 298.15 K)

### C12H17N3O5S (±0.9 kcal/mol)

| isomer | ΔH relative to the lowest isomer listed (kcal/mol) |
| --- | --- |
| O=[N+]([O-])[C@@H]1CCC[C@@H](NS(=O)(=O)c2ccncc2)OCC1 | 107.3 |
| COC[C@@H]1CCc2c([C@@](CO)(NO)C(=O)O)cnnc2S1 | 94.0 |
| O=S(=O)(c1cnccn1)[C@@H]1CCN[C@@H]2OCCCO[C@H]2O1 | 85.5 |
| CS(=O)(=O)c1cc(NC(=O)[C@@H]2CC[C@@H]3CNCO[C@@H]32)no1 | 72.7 |
| NS(=O)(=O)[C@@H]1C[C@@H]2CCC[C@H]2C[C@@H]1OC(=O)c1ncon1 | 46.4 |
| NC(=O)c1cnc(NS(=O)(=O)C2CCCCC2)c(O)c1O | 0.0 |

### C17H30Cl2N2 (±0.3 kcal/mol)

| isomer | ΔH relative to the lowest isomer listed (kcal/mol) |
| --- | --- |
| CCn1nc(C(C)(C)[C@@H](C)CCl)c(C(C)C)c1[C@H](C)CCl | 0.3 |
| CCn1nc(C(C)(C)[C@@H](C)CCl)c(C(C)C)c1[C@@H](C)CCl | 0.0 |

### C5H5NO2 (±0.18 kcal/mol)

| isomer | ΔH relative to the lowest isomer listed (kcal/mol) |
| --- | --- |
| CC#C/C=C\[N+](=O)[O-] | 2.6 |
| CC#C/C=C/[N+](=O)[O-] | 0.0 |

### C11H13NO2 (±0.2 kcal/mol)

| isomer | ΔH relative to the lowest isomer listed (kcal/mol) |
| --- | --- |
| CO/C=C\[C@@H](C=O)c1ccc(N)cc1 | 1.2 |
| CO/C=C/[C@@H](C=O)c1ccc(N)cc1 | 0.0 |

### C15H20N2O2 (±0.3 kcal/mol)

| isomer | ΔH relative to the lowest isomer listed (kcal/mol) |
| --- | --- |
| C/C=C\[C@@H]1C[C@]1(N)C(=O)Oc1ccc(C)cc1CN | 2.6 |
| C/C=C\[C@@H]1C[C@@]1(N)C(=O)Oc1ccc(C)cc1CN | 1.5 |
| C/C=C/[C@@H]1C[C@]1(N)C(=O)Oc1ccc(C)cc1CN | 0.7 |
| C/C=C/[C@@H]1C[C@@]1(N)C(=O)Oc1ccc(C)cc1CN | 0.0 |

### C7H14N2 (±0.19 kcal/mol)

| isomer | ΔH relative to the lowest isomer listed (kcal/mol) |
| --- | --- |
| C=CC/C=N\CN(C)C | 3.0 |
| C=CC/C=N/CN(C)C | 0.0 |